**Proton affinities of C#CC(O)C=CC=O (calculated, gas phase, 298.15 K, ±0.5 kcal/mol)**

ion formed: atom | proton affinity (kcal/mol)
- C#CC(O)C=CC=[OH+]: O | 197.8